Electron affinities of radicals, calculated (isolated molecules, 298.15 K, ±0.6 kcal/mol)

{"radical": "CC(C)(C)CC=CC[NH]", "anion": "CC(C)(C)CC=CC[NH-]", "electron_affinity_kcal_per_mol": 21.3}
{"radical": "O=C[CH]Nc1cccc(Cc2ccccc2)c1", "anion": "O=C[CH-]Nc1cccc(Cc2ccccc2)c1", "electron_affinity_kcal_per_mol": 36.0}
{"radical": "O=CC[N]c1cccc(Cc2ccccc2)c1", "anion": "O=CC[N-]c1cccc(Cc2ccccc2)c1", "electron_affinity_kcal_per_mol": 49.1}
{"radical": "[CH2]C(=O)OCNC(=O)OCC", "anion": "[CH2-]C(=O)OCNC(=O)OCC", "electron_affinity_kcal_per_mol": 49.1}
{"radical": "CSc1cccc(C(=O)O[CH]C=O)c1", "anion": "CSc1cccc(C(=O)O[CH-]C=O)c1", "electron_affinity_kcal_per_mol": 50.8}
{"radical": "CCOC(=O)[N]COC(C)=O", "anion": "CCOC(=O)[N-]COC(C)=O", "electron_affinity_kcal_per_mol": 70.8}